## Calculated conformers (isolated molecules, atoms numbered as in the SMILES, hydrogens last, machine-learned potential, ±0.004 eV)

### CN(/C=C\C#N)CC(F)F

conformer: shape | relative energy (eV)
1: C1-N2-C3-C4 172°; C1-N2-C7-C8 -89°; N2-C7-C8-F9 58° | 0.000
2: C1-N2-C3-C4 -1°; C1-N2-C7-C8 79°; N2-C7-C8-F9 -64° | 0.040
3: C1-N2-C3-C4 2°; C1-N2-C7-C8 80°; N2-C7-C8-F9 60° | 0.052
4: C1-N2-C3-C4 168°; C1-N2-C7-C8 -74°; N2-C7-C8-F9 73° | 0.054
5: C1-N2-C3-C4 162°; C1-N2-C7-C8 50°; N2-C7-C8-F9 -74° | 0.139

### CN(/C=C/C#N)CCN

1: C1-N2-C3-C4 4°; C1-N2-C7-C8 68°; N2-C7-C8-N9 61°; C7-C8-N9-H19 -58° | 0.000
2: C1-N2-C3-C4 -3°; C1-N2-C7-C8 -83°; N2-C7-C8-N9 64°; C7-C8-N9-H19 74° | 0.025
3: C1-N2-C3-C4 -5°; C1-N2-C7-C8 -72°; N2-C7-C8-N9 179°; C7-C8-N9-H19 -171° | 0.030
4: C1-N2-C3-C4 7°; C1-N2-C7-C8 64°; N2-C7-C8-N9 59°; C7-C8-N9-H19 72° | 0.031
5: C1-N2-C3-C4 4°; C1-N2-C7-C8 73°; N2-C7-C8-N9 -179°; C7-C8-N9-H19 -169° | 0.042

### CN(/C=C\C#N)CCN

1: C1-N2-C3-C4 169°; C1-N2-C7-C8 -87°; N2-C7-C8-N9 -168°; C7-C8-N9-H19 74° | 0.000
2: C1-N2-C3-C4 2°; C1-N2-C7-C8 71°; N2-C7-C8-N9 63°; C7-C8-N9-H19 -69° | 0.029
3: C1-N2-C3-C4 -168°; C1-N2-C7-C8 85°; N2-C7-C8-N9 167°; C7-C8-N9-H19 54° | 0.033
4: C1-N2-C3-C4 -179°; C1-N2-C7-C8 81°; N2-C7-C8-N9 61°; C7-C8-N9-H19 60° | 0.044
5: C1-N2-C3-C4 3°; C1-N2-C7-C8 -90°; N2-C7-C8-N9 61°; C7-C8-N9-H19 170° | 0.085